## Conformers of CC(=O)[C@H]1CO[C@H]2C[C@H]3CC[C@@H](CO)C[C@]321 (computed, isolated molecules, atoms numbered as in the SMILES, hydrogens last, from a machine-learned potential, ±0.1 kcal/mol)

conformer,shape,relative energy (kcal/mol)
1,C1-C2-C4-C5 156°; C11-C12-C13-O14 -163°; C12-C13-O14-H34 -42°; C8 on C9 axial; C13 on C12 equatorial; C4 on C16 equatorial; C7 on C16 axial,0.00
2,C1-C2-C4-C5 163°; C11-C12-C13-O14 -61°; C12-C13-O14-H34 -177°; C8 on C9 axial; C13 on C12 equatorial; C4 on C16 equatorial; C7 on C16 axial,0.05
3,C1-C2-C4-C5 162°; C11-C12-C13-O14 60°; C12-C13-O14-H34 173°; C8 on C9 axial; C13 on C12 equatorial; C4 on C16 equatorial; C7 on C16 axial,0.61
4,C1-C2-C4-C5 46°; C11-C12-C13-O14 -176°; C12-C13-O14-H34 50°; C8 on C9 axial; C13 on C12 equatorial; C4 on C16 equatorial; C7 on C16 axial,1.61